Computed enthalpies of homolysis (gas phase, 298.15 K, ±0.6 kcal/mol)

**CC(=O)Nc1cc(C(C)=O)cc(N(C)C)c1**

bond: radicals formed | enthalpy of homolysis (kcal/mol)
- C-N: C[N]c1cc(NC(C)=O)cc(C(C)=O)c1 + methyl radical ([CH3]) | 70.4
- C-N: acetyl radical (C[C]=O) + CC(=O)c1cc([NH])cc(N(C)C)c1 | 83.9
- C-C: CC(=O)Nc1cc([C]=O)cc(N(C)C)c1 + methyl radical ([CH3]) | 84.9
- C-C: methyl radical ([CH3]) + CC(=O)c1cc(N[C]=O)cc(N(C)C)c1 | 88.0
- C-H: [CH2]N(C)c1cc(NC(C)=O)cc(C(C)=O)c1 + hydrogen atom ([H]) | 90.0
- C-N: CC(=O)Nc1c[c]cc(C(C)=O)c1 + C[N]C | 95.7
- N-H: CC(=O)[N]c1cc(C(C)=O)cc(N(C)C)c1 + hydrogen atom ([H]) | 96.6
- C-H: [CH2]C(=O)c1cc(NC(C)=O)cc(N(C)C)c1 + hydrogen atom ([H]) | 96.6
- C-H: [CH2]C(=O)Nc1cc(C(C)=O)cc(N(C)C)c1 + hydrogen atom ([H]) | 98.2
- C-C: CC(=O)Nc1c[c]cc(N(C)C)c1 + acetyl radical (C[C]=O) | 98.4
- C-N: CC([NH])=O + CC(=O)c1c[c]cc(N(C)C)c1 | 110.4
- C-H: CC(=O)Nc1cc(C(C)=O)[c]c(N(C)C)c1 + hydrogen atom ([H]) | 111.2
- C-H: CC(=O)Nc1[c]c(N(C)C)cc(C(C)=O)c1 + hydrogen atom ([H]) | 111.3
- C-H: CC(=O)Nc1[c]c(C(C)=O)cc(N(C)C)c1 + hydrogen atom ([H]) | 113.7

**CC(=O)Nc1cc(C(C)C)cc([N+](=O)[O-])c1**

- C-N: CC(=O)Nc1c[c]cc(C(C)C)c1 + O=[N+][O-] | 74.1
- C-C: C[CH]c1cc(NC(C)=O)cc([N+](=O)[O-])c1 + methyl radical ([CH3]) | 76.9
- C-N: acetyl radical (C[C]=O) + CC(C)c1cc([NH])cc([N+](=O)[O-])c1 | 84.5
- C-H: C[C](C)c1cc(NC(C)=O)cc([N+](=O)[O-])c1 + hydrogen atom ([H]) | 86.8
- C-C: methyl radical ([CH3]) + CC(C)c1cc(N[C]=O)cc([N+](=O)[O-])c1 | 88.7
- C-H: [CH2]C(=O)Nc1cc(C(C)C)cc([N+](=O)[O-])c1 + hydrogen atom ([H]) | 98.0
- N-H: CC(=O)[N]c1cc(C(C)C)cc([N+](=O)[O-])c1 + hydrogen atom ([H]) | 98.3
- C-H: [CH2]C(C)c1cc(NC(C)=O)cc([N+](=O)[O-])c1 + hydrogen atom ([H]) | 101.9
- C-C: CC(=O)Nc1c[c]cc([N+](=O)[O-])c1 + isopropyl radical (C[CH]C) | 102.3
- C-N: CC([NH])=O + CC(C)c1c[c]cc([N+](=O)[O-])c1 | 110.6
- C-H: CC(=O)Nc1[c]c(C(C)C)cc([N+](=O)[O-])c1 + hydrogen atom ([H]) | 112.6
- C-H: CC(=O)Nc1cc(C(C)C)[c]c([N+](=O)[O-])c1 + hydrogen atom ([H]) | 115.6
- C-H: CC(=O)Nc1[c]c([N+](=O)[O-])cc(C(C)C)c1 + hydrogen atom ([H]) | 116.1

**CC(=O)Nc1cc(C)cc(C=O)c1**

- C-N: acetyl radical (C[C]=O) + Cc1cc([NH])cc(C=O)c1 | 83.9
- C-C: methyl radical ([CH3]) + Cc1cc(C=O)cc(N[C]=O)c1 | 88.3
- C-H: [CH2]c1cc(C=O)cc(NC(C)=O)c1 + hydrogen atom ([H]) | 90.0
- C-H: CC(=O)Nc1cc(C)cc([C]=O)c1 + hydrogen atom ([H]) | 91.3
- N-H: CC(=O)[N]c1cc(C)cc(C=O)c1 + hydrogen atom ([H]) | 97.4
- C-H: [CH2]C(=O)Nc1cc(C)cc(C=O)c1 + hydrogen atom ([H]) | 97.9
- C-C: CC(=O)Nc1c[c]cc(C)c1 + formyl radical ([CH]=O) | 99.7
- C-C: CC(=O)Nc1c[c]cc(C=O)c1 + methyl radical ([CH3]) | 103.8
- C-N: CC([NH])=O + Cc1c[c]cc(C=O)c1 | 110.3
- C-H: CC(=O)Nc1[c]c(C)cc(C=O)c1 + hydrogen atom ([H]) | 113.4
- C-H: CC(=O)Nc1cc(C)[c]c(C=O)c1 + hydrogen atom ([H]) | 114.0
- C-H: CC(=O)Nc1[c]c(C=O)cc(C)c1 + hydrogen atom ([H]) | 114.7

**CC(=O)Nc1cc(C=O)cc(-c2ccccc2)c1**

- C-N: acetyl radical (C[C]=O) + [NH]c1cc(C=O)cc(-c2ccccc2)c1 | 83.8
- C-C: methyl radical ([CH3]) + O=[C]Nc1cc(C=O)cc(-c2ccccc2)c1 | 87.9
- C-H: CC(=O)Nc1cc([C]=O)cc(-c2ccccc2)c1 + hydrogen atom ([H]) | 90.8
- N-H: CC(=O)[N]c1cc(C=O)cc(-c2ccccc2)c1 + hydrogen atom ([H]) | 97.0
- C-H: [CH2]C(=O)Nc1cc(C=O)cc(-c2ccccc2)c1 + hydrogen atom ([H]) | 97.9
- C-C: CC(=O)Nc1c[c]cc(-c2ccccc2)c1 + formyl radical ([CH]=O) | 99.1
- C-N: CC([NH])=O + O=Cc1c[c]cc(-c2ccccc2)c1 | 110.0
- C-H: CC(=O)Nc1cc(C=O)cc(-c2c[c]ccc2)c1 + hydrogen atom ([H]) | 112.1
- C-H: CC(=O)Nc1cc(C=O)cc(-c2[c]cccc2)c1 + hydrogen atom ([H]) | 112.4
- C-H: CC(=O)Nc1cc(C=O)cc(-c2cc[c]cc2)c1 + hydrogen atom ([H]) | 112.4
- C-H: CC(=O)Nc1[c]c(-c2ccccc2)cc(C=O)c1 + hydrogen atom ([H]) | 113.0
- C-H: CC(=O)Nc1cc(C=O)[c]c(-c2ccccc2)c1 + hydrogen atom ([H]) | 113.4
- C-H: CC(=O)Nc1[c]c(C=O)cc(-c2ccccc2)c1 + hydrogen atom ([H]) | 114.1
- C-C: CC(=O)Nc1c[c]cc(C=O)c1 + phenyl radical ([c]1ccccc1) | 118.0

**CC(=O)Nc1cc(CO)cc(C2CC2)c1**

- C-O: [CH2]c1cc(NC(C)=O)cc(C2CC2)c1 + hydroxyl radical ([OH]) | 81.7
- C-N: acetyl radical (C[C]=O) + [NH]c1cc(CO)cc(C2CC2)c1 | 82.7
- C-H: CC(=O)Nc1cc([CH]O)cc(C2CC2)c1 + hydrogen atom ([H]) | 84.1
- C-C: methyl radical ([CH3]) + O=[C]Nc1cc(CO)cc(C2CC2)c1 | 87.2
- N-H: CC(=O)[N]c1cc(CO)cc(C2CC2)c1 + hydrogen atom ([H]) | 95.7
- C-H: CC(=O)Nc1cc(CO)cc([C]2CC2)c1 + hydrogen atom ([H]) | 97.5
- C-H: [CH2]C(=O)Nc1cc(CO)cc(C2CC2)c1 + hydrogen atom ([H]) | 97.8
- C-C: CC(=O)Nc1c[c]cc(C2CC2)c1 + [CH2]O | 99.2
- O-H: CC(=O)Nc1cc(C[O])cc(C2CC2)c1 + hydrogen atom ([H]) | 104.3
- C-H: CC(=O)Nc1cc(CO)cc(C2[CH]C2)c1 + hydrogen atom ([H]) | 108.8
- C-N: CC([NH])=O + OCc1c[c]cc(C2CC2)c1 | 109.7
- C-C: CC(=O)Nc1c[c]cc(CO)c1 + [CH]1CC1 | 112.5
- C-H: CC(=O)Nc1cc(CO)[c]c(C2CC2)c1 + hydrogen atom ([H]) | 112.6
- C-H: CC(=O)Nc1[c]c(C2CC2)cc(CO)c1 + hydrogen atom ([H]) | 112.7
- C-H: CC(=O)Nc1[c]c(CO)cc(C2CC2)c1 + hydrogen atom ([H]) | 113.6

**CC(=O)Nc1cc(Cl)cc(C=O)c1**

- C-N: acetyl radical (C[C]=O) + [NH]c1cc(Cl)cc(C=O)c1 | 84.4
- C-C: methyl radical ([CH3]) + O=[C]Nc1cc(Cl)cc(C=O)c1 | 88.8
- C-H: CC(=O)Nc1cc(Cl)cc([C]=O)c1 + hydrogen atom ([H]) | 91.6
- C-Cl: CC(=O)Nc1c[c]cc(C=O)c1 + chlorine atom ([Cl]) | 96.4
- C-H: [CH2]C(=O)Nc1cc(Cl)cc(C=O)c1 + hydrogen atom ([H]) | 98.3
- N-H: CC(=O)[N]c1cc(Cl)cc(C=O)c1 + hydrogen atom ([H]) | 98.4
- C-C: CC(=O)Nc1c[c]cc(Cl)c1 + formyl radical ([CH]=O) | 98.9
- C-N: CC([NH])=O + O=Cc1c[c]cc(Cl)c1 | 110.4
- C-H: CC(=O)Nc1[c]c(C=O)cc(Cl)c1 + hydrogen atom ([H]) | 114.6
- C-H: CC(=O)Nc1[c]c(Cl)cc(C=O)c1 + hydrogen atom ([H]) | 114.6
- C-H: CC(=O)Nc1cc(Cl)[c]c(C=O)c1 + hydrogen atom ([H]) | 115.9

**CC(=O)Nc1cc(N(C)C)cc([N+](=O)[O-])c1**

- C-N: C[N]c1cc(NC(C)=O)cc([N+](=O)[O-])c1 + methyl radical ([CH3]) | 72.7
- C-N: CC(=O)Nc1c[c]cc(N(C)C)c1 + O=[N+][O-] | 74.6
- C-N: acetyl radical (C[C]=O) + CN(C)c1cc([NH])cc([N+](=O)[O-])c1 | 85.2
- C-C: methyl radical ([CH3]) + CN(C)c1cc(N[C]=O)cc([N+](=O)[O-])c1 | 88.4
- C-H: [CH2]N(C)c1cc(NC(C)=O)cc([N+](=O)[O-])c1 + hydrogen atom ([H]) | 90.8
- C-N: CC(=O)Nc1c[c]cc([N+](=O)[O-])c1 + C[N]C | 97.3
- C-H: [CH2]C(=O)Nc1cc(N(C)C)cc([N+](=O)[O-])c1 + hydrogen atom ([H]) | 97.9
- N-H: CC(=O)[N]c1cc(N(C)C)cc([N+](=O)[O-])c1 + hydrogen atom ([H]) | 98.6
- C-N: CC([NH])=O + CN(C)c1c[c]cc([N+](=O)[O-])c1 | 110.9
- C-H: CC(=O)Nc1[c]c(N(C)C)cc([N+](=O)[O-])c1 + hydrogen atom ([H]) | 111.5
- C-H: CC(=O)Nc1cc(N(C)C)[c]c([N+](=O)[O-])c1 + hydrogen atom ([H]) | 114.8
- C-H: CC(=O)Nc1[c]c([N+](=O)[O-])cc(N(C)C)c1 + hydrogen atom ([H]) | 116.9

**CC(=O)Nc1cc(N)cc(-c2ccccc2)c1**

- C-N: acetyl radical (C[C]=O) + [NH]c1cc(N)cc(-c2ccccc2)c1 | 83.6
- C-C: methyl radical ([CH3]) + Nc1cc(N[C]=O)cc(-c2ccccc2)c1 | 87.7
- N-H: CC(=O)Nc1cc([NH])cc(-c2ccccc2)c1 + hydrogen atom ([H]) | 91.6
- N-H: CC(=O)[N]c1cc(N)cc(-c2ccccc2)c1 + hydrogen atom ([H]) | 96.3
- C-H: [CH2]C(=O)Nc1cc(N)cc(-c2ccccc2)c1 + hydrogen atom ([H]) | 97.8
- C-N: CC(=O)Nc1c[c]cc(-c2ccccc2)c1 + amino radical ([NH2]) | 104.9
- C-N: CC([NH])=O + Nc1c[c]cc(-c2ccccc2)c1 | 110.2
- C-H: CC(=O)Nc1cc(N)cc(-c2[c]cccc2)c1 + hydrogen atom ([H]) | 112.4
- C-H: CC(=O)Nc1cc(N)cc(-c2c[c]ccc2)c1 + hydrogen atom ([H]) | 112.5
- C-H: CC(=O)Nc1cc(N)cc(-c2cc[c]cc2)c1 + hydrogen atom ([H]) | 112.9
- C-H: CC(=O)Nc1cc(N)[c]c(-c2ccccc2)c1 + hydrogen atom ([H]) | 113.9
- C-H: CC(=O)Nc1[c]c(N)cc(-c2ccccc2)c1 + hydrogen atom ([H]) | 114.0
- C-H: CC(=O)Nc1[c]c(-c2ccccc2)cc(N)c1 + hydrogen atom ([H]) | 114.0
- C-C: CC(=O)Nc1c[c]cc(N)c1 + phenyl radical ([c]1ccccc1) | 118.2